Computed conformers (gas phase, atoms numbered as in the SMILES, hydrogens last, ±0.004 eV)

Nc1oc(NS(=O)(=O)c2ccncn2)nc1[C@@H](O)C1CCC1

conformer	shape	ΔE (eV)
1	H23-N1-C2-O3 -49°; O3-C4-N5-S6 -176°; C4-N5-S6-O7 -62°; N5-S6-C9-C10 -133°; N15-C16-C17-O18 156°	0.000
2	H23-N1-C2-O3 -51°; O3-C4-N5-S6 170°; C4-N5-S6-O7 169°; N5-S6-C9-C10 -134°; N15-C16-C17-O18 159°	0.005
3	H23-N1-C2-O3 -170°; O3-C4-N5-S6 -64°; C4-N5-S6-O7 60°; N5-S6-C9-C10 129°; N15-C16-C17-O18 158°	0.012
4	H23-N1-C2-O3 -174°; O3-C4-N5-S6 -180°; C4-N5-S6-O7 -169°; N5-S6-C9-C10 133°; N15-C16-C17-O18 173°; hydrogen bond N1-H···O18 2.19 Å	0.040
5	H23-N1-C2-O3 -47°; O3-C4-N5-S6 -175°; C4-N5-S6-O7 -168°; N5-S6-C9-C10 134°; N15-C16-C17-O18 -165°; hydrogen bond N1-H···O18 2.28 Å	0.047

C[C@@H](CCc1ccccc1)OC(=O)CCCl

conformer	shape	ΔE (eV)
1	C1-C2-C3-C4 -164°; C2-C3-C4-C5 -61°; C3-C4-C5-C6 109°; C1-C2-O11-C12 101°; C2-O11-C12-O13 -5°	0.000
2	C1-C2-C3-C4 179°; C2-C3-C4-C5 60°; C3-C4-C5-C6 78°; C1-C2-O11-C12 82°; C2-O11-C12-O13 1°	0.039
3	C1-C2-C3-C4 -177°; C2-C3-C4-C5 178°; C3-C4-C5-C6 89°; C1-C2-O11-C12 89°; C2-O11-C12-O13 -1°	0.063
4	C1-C2-C3-C4 -176°; C2-C3-C4-C5 -179°; C3-C4-C5-C6 82°; C1-C2-O11-C12 84°; C2-O11-C12-O13 1°	0.065
5	C1-C2-C3-C4 -180°; C2-C3-C4-C5 177°; C3-C4-C5-C6 -93°; C1-C2-O11-C12 130°; C2-O11-C12-O13 1°	0.090

NC[C@@H]1C[C@@]23CC[C@@H](NN)[C@@]2([N+](=O)[O-])N[C@H]3CO1

conformer	shape	ΔE (eV)
1	H19-N1-C2-C3 -178°; N1-C2-C3-C4 60°; C7-C8-N9-N10 -173°; C8-N9-N10-H32 35°; C8-C11-N12-O13 147°	0.000
2	H19-N1-C2-C3 -54°; N1-C2-C3-C4 -176°; C7-C8-N9-N10 -174°; C8-N9-N10-H32 34°; C8-C11-N12-O13 142°	0.029
3	H19-N1-C2-C3 62°; N1-C2-C3-C4 62°; C7-C8-N9-N10 170°; C8-N9-N10-H32 81°; C8-C11-N12-O13 -34°	0.052
4	H19-N1-C2-C3 -60°; N1-C2-C3-C4 -178°; C7-C8-N9-N10 -179°; C8-N9-N10-H32 155°; C8-C11-N12-O13 142°	0.084
5	H19-N1-C2-C3 -170°; N1-C2-C3-C4 -67°; C7-C8-N9-N10 179°; C8-N9-N10-H32 -82°; C8-C11-N12-O13 140°	0.186

NC[C@@H]1C[C@@]23CC[C@H](NN)[C@@]2([N+](=O)[O-])N[C@H]3CO1

conformer	shape	ΔE (eV)
1	H19-N1-C2-C3 -54°; N1-C2-C3-C4 -177°; C7-C8-N9-N10 73°; C8-N9-N10-H32 -90°; C8-C11-N12-O13 147°; hydrogen bond N9-H···O14 2.21 Å	0.000
2	H19-N1-C2-C3 63°; N1-C2-C3-C4 -179°; C7-C8-N9-N10 69°; C8-N9-N10-H32 83°; C8-C11-N12-O13 141°; hydrogen bond N9-H···O14 2.19 Å	0.014
3	H19-N1-C2-C3 -54°; N1-C2-C3-C4 -177°; C7-C8-N9-N10 69°; C8-N9-N10-H32 83°; C8-C11-N12-O13 146°; hydrogen bond N9-H···O14 2.21 Å	0.027
4	H19-N1-C2-C3 51°; N1-C2-C3-C4 63°; C7-C8-N9-N10 74°; C8-N9-N10-H32 -91°; C8-C11-N12-O13 142°; hydrogen bond N9-H···O14 2.19 Å	0.027
5	H19-N1-C2-C3 63°; N1-C2-C3-C4 -62°; C7-C8-N9-N10 173°; C8-N9-N10-H32 -30°; C8-C11-N12-O13 -66°	0.057

Cc1ccc([C@@H](C=O)/C=C/N)cc1

conformer	shape	ΔE (eV)
1	C4-C5-C6-C7 -53°; C5-C6-C7-O8 126°; C5-C6-C9-C10 14°; C9-C10-N11-H23 148°	0.000
2	C4-C5-C6-C7 48°; C5-C6-C7-O8 -112°; C5-C6-C9-C10 123°; C9-C10-N11-H23 -20°	0.009
3	C4-C5-C6-C7 -129°; C5-C6-C7-O8 -111°; C5-C6-C9-C10 126°; C9-C10-N11-H23 150°	0.015
4	C4-C5-C6-C7 -58°; C5-C6-C7-O8 -130°; C5-C6-C9-C10 3°; C9-C10-N11-H23 -150°	0.028
5	C4-C5-C6-C7 129°; C5-C6-C7-O8 117°; C5-C6-C9-C10 115°; C9-C10-N11-H23 -146°	0.029

Cc1ccc([C@@H](C=O)/C=C\N)cc1

conformer	shape	ΔE (eV)
1	C4-C5-C6-C7 -68°; C5-C6-C7-O8 -141°; C5-C6-C9-C10 168°; C9-C10-N11-H23 165°; hydrogen bond N11-H···O8 2.10 Å	0.000
2	C4-C5-C6-C7 33°; C5-C6-C7-O8 -139°; C5-C6-C9-C10 165°; C9-C10-N11-H23 166°; hydrogen bond N11-H···O8 2.14 Å	0.034
3	C4-C5-C6-C7 102°; C5-C6-C7-O8 122°; C5-C6-C9-C10 58°; C9-C10-N11-H23 -27°	0.071